**Computed proton affinities (gas phase, 298.15 K, ±2 kJ/mol)**

OCCSCC1CC1:

ion formed	atom	proton affinity (kJ/mol)
OCC[SH+]CC1CC1	S	869.5
[OH2+]CCSCC1CC1	O	831.0

CCCCC(C=O)CNC(C)=O:

ion formed	atom	proton affinity (kJ/mol)
CCCCC(C=O)CNC(C)=[OH+]	O	912.7